Bond dissociation enthalpies, calculated (gas phase, 298.15 K, some bonds left out, ±0.5 kcal/mol):

**CC(CS)CS(C)(=O)=O**

bond,radicals formed,bond dissociation enthalpy (kcal/mol)
C-H,[CH2]C(CS)CS(C)(=O)=O + [H] (hydrogen atom),102.5
C-H,CC([CH]S(C)(=O)=O)CS + [H] (hydrogen atom),99.7
C-H,CC([CH]S)CS(C)(=O)=O + [H] (hydrogen atom),95.2
C-H,C[C](CS)CS(C)(=O)=O + [H] (hydrogen atom),94.5
C-C,C[CH]CS + [CH2]S(C)(=O)=O,90.5
C-C,[CH3] (methyl radical) + CS(=O)(=O)C[CH]CS,86.7
S-H,CC(C[S])CS(C)(=O)=O + [H] (hydrogen atom),86.6
C-C,C[CH]CS(C)(=O)=O + [CH2]S,80.6
C-S,[CH2]C(C)CS(C)(=O)=O + [SH] (sulfanyl radical),76.1
C-S,[CH2]C(C)CS + C[S](=O)=O,72.8
C-S,CC(CS)C[S](=O)=O + [CH3] (methyl radical),70.8

**COC(=O)CC(=O)CS**

bond,radicals formed,bond dissociation enthalpy (kcal/mol)
C-O,C[O] (methoxy radical) + O=[C]CC(=O)CS,100.6
C-H,[CH2]OC(=O)CC(=O)CS + [H] (hydrogen atom),100.5
C-H,COC(=O)[CH]C(=O)CS + [H] (hydrogen atom),92.8
C-O,[CH3] (methyl radical) + [O]C(=O)CC(=O)CS,89.4
S-H,COC(=O)CC(=O)C[S] + [H] (hydrogen atom),87.2
C-C,CO[C]=O + [CH2]C(=O)CS,86.7
C-H,COC(=O)CC(=O)[CH]S + [H] (hydrogen atom),82.0
C-C,[CH2]C(=O)OC + O=[C]CS,79.4
C-C,COC(=O)C[C]=O + [CH2]S,78.5
C-S,[CH2]C(=O)CC(=O)OC + [SH] (sulfanyl radical),68.8